**Proton affinities of COC(=O)CSCSC, computed (gas phase, 298.15 K, from a machine-learned potential, ±2 kJ/mol)**

ion formed: atom, proton affinity (kJ/mol)
COC(=O)CSC[SH+]C: S, 869.8
COC(=[OH+])CSCSC: O, 859.0
COC(=O)C[SH+]CSC: S, 845.7
C[OH+]C(=O)CSCSC: O, 781.9